A relaxed molecule: calculated positions (Å); atoms in the order of the SMILES, hydrogens last

# C#C[C@@H]1CC[C@H](Oc2ccccc2)C1

{"atoms": ["C", "C", "C", "C", "C", "C", "O", "C", "C", "C", "C", "C", "C", "C", "H", "H", "H", "H", "H", "H", "H", "H", "H", "H", "H", "H", "H", "H"],
 "positions": [[-1.831, 2.807, 2.818], [-0.944, 2.66, 2.014], [0.111, 2.467, 1.027], [-0.302, 2.799, -0.414], [0.791, 2.113, -1.221], [0.936, 0.755, -0.545], [-0.049, -0.085, -1.146], [-0.048, -1.406, -0.823], [-1.045, -2.173, -1.428], [-1.124, -3.533, -1.178], [-0.212, -4.149, -0.322], [0.774, -3.382, 0.279], [0.864, -2.01, 0.039], [0.623, 1.008, 0.944], [-2.611, 2.936, 3.525], [0.95, 3.116, 1.293], [-1.27, 2.345, -0.63], [-0.376, 3.87, -0.588], [0.569, 2.003, -2.281], [1.729, 2.663, -1.118], [1.921, 0.313, -0.706], [-1.743, -1.682, -2.09], [-1.9, -4.116, -1.654], [-0.276, -5.209, -0.127], [1.485, -3.844, 0.949], [1.636, -1.436, 0.528], [-0.15, 0.315, 1.272], [1.493, 0.856, 1.582]]}

Bonds of each atom but hydrogen, with their lengths:
C1: C2 1.206, H15 1.061
C2: C1 1.206, C3 1.458
C3: C2 1.458, C4 1.535, C14 1.548, H16 1.094
C4: C3 1.535, C5 1.522, H17 1.091, H18 1.088
C5: C4 1.522, C6 1.524, H19 1.089, H20 1.092
C6: C5 1.524, O7 1.427, C14 1.542, H21 1.092
O7: C6 1.427, C8 1.360
C8: O7 1.360, C9 1.396, C13 1.393
C9: C8 1.396, C10 1.385, H22 1.080
C10: C9 1.385, C11 1.394, H23 1.081
C11: C10 1.394, C12 1.386, H24 1.080
C12: C11 1.386, C13 1.396, H25 1.081
C13: C8 1.393, C12 1.396, H26 1.079
C14: C3 1.548, C6 1.542, H27 1.089, H28 1.090